**Isomers (computed, isolated molecules, 298.15 K, ±0.016 eV)**

**C12H20FNOS2**

| isomer | enthalpy above the lowest of these (eV) |
| --- | --- |
| CS[C@@H]1C[C@@H](C(N)=O)C[C@H]2CSC[C@@H](F)C[C@@H]21 | 0.073 |
| CS[C@@H]1C[C@@H](C(N)=O)C[C@@H]2CSC[C@H](F)C[C@H]21 | 0.017 |
| CS[C@@H]1C[C@@H](C(N)=O)C[C@@H]2CSC[C@@H](F)C[C@H]21 | 0.011 |
| CS[C@@H]1C[C@@H](C(N)=O)C[C@@H]2CSC[C@H](F)C[C@@H]21 | 0.000 |

**C5H10O2S**

| isomer | enthalpy above the lowest of these (eV) |
| --- | --- |
| COC/C=C/[S@@](C)=O | 1.257 |
| COCO/C=C/SC | 0.812 |
| C/C=C/[C@@H](O)[S@](C)=O | 0.531 |
| OCC/C=C/OCS | 0.520 |
| OCCCO/C=C\S | 0.495 |
| CS/C=C\[C@@H](O)CO | 0.192 |
| CC/C=C/S(C)(=O)=O | 0.124 |
| CCC(=O)C[S@@](C)=O | 0.000 |

**C4H7F3O**

| isomer | enthalpy above the lowest of these (eV) |
| --- | --- |
| OCC[C@@H](F)C(F)F | 0.646 |
| OC[C@@H](F)CC(F)F | 0.503 |
| CCOCC(F)(F)F | 0.489 |
| C[C@@H](CO)C(F)(F)F | 0.000 |